# Calculated conformers (gas phase, atoms numbered as in the SMILES, hydrogens last, machine-learned potential, ±0.4 kJ/mol)

## CN(/C=C/CC#N)CC(C)(C)C

| conformer | shape | relative energy (kJ/mol) |
| --- | --- | --- |
| 1 | C1-N2-C3-C4 2°; C3-C4-C5-C6 -3°; C1-N2-C8-C9 -88°; N2-C8-C9-C10 60° | 0.00 |
| 2 | C1-N2-C3-C4 2°; C3-C4-C5-C6 -117°; C1-N2-C8-C9 -86°; N2-C8-C9-C10 179° | 2.30 |
| 3 | C1-N2-C3-C4 -3°; C3-C4-C5-C6 -114°; C1-N2-C8-C9 86°; N2-C8-C9-C10 -61° | 2.65 |

## CN(/C=C\CC#N)CC(C)(C)C

| conformer | shape | relative energy (kJ/mol) |
| --- | --- | --- |
| 1 | C1-N2-C3-C4 -27°; C3-C4-C5-C6 -53°; C1-N2-C8-C9 94°; N2-C8-C9-C10 -60° | 0.00 |
| 2 | C1-N2-C3-C4 27°; C3-C4-C5-C6 -100°; C1-N2-C8-C9 -97°; N2-C8-C9-C10 -63° | 2.84 |
| 3 | C1-N2-C3-C4 -25°; C3-C4-C5-C6 -131°; C1-N2-C8-C9 96°; N2-C8-C9-C10 -177° | 6.36 |
| 4 | C1-N2-C3-C4 64°; C3-C4-C5-C6 139°; C1-N2-C8-C9 -121°; N2-C8-C9-C10 -179° | 7.06 |

## O=C(Oc1ncno1)c1ccncc1

| conformer | shape | relative energy (kJ/mol) |
| --- | --- | --- |
| 1 | O1-C2-O3-C4 1°; C2-O3-C4-N5 97°; O1-C2-C9-C10 0° | 0.00 |
| 2 | O1-C2-O3-C4 -137°; C2-O3-C4-N5 -147°; O1-C2-C9-C10 -151° | 20.75 |

## C#CCC/C(O)=C\CCl

| conformer | shape | relative energy (kJ/mol) |
| --- | --- | --- |
| 1 | C2-C3-C4-C5 -67°; C3-C4-C5-O6 -73°; C4-C5-O6-H15 177°; C5-C7-C8-Cl9 104° | 0.00 |
| 2 | C2-C3-C4-C5 69°; C3-C4-C5-O6 -68°; C4-C5-O6-H15 17°; C5-C7-C8-Cl9 -82° | 2.03 |
| 3 | C2-C3-C4-C5 178°; C3-C4-C5-O6 -71°; C4-C5-O6-H15 176°; C5-C7-C8-Cl9 -91° | 2.16 |
| 4 | C2-C3-C4-C5 -68°; C3-C4-C5-O6 -74°; C4-C5-O6-H15 174°; C5-C7-C8-Cl9 -121° | 2.92 |
| 5 | C2-C3-C4-C5 68°; C3-C4-C5-O6 -65°; C4-C5-O6-H15 16°; C5-C7-C8-Cl9 95° | 4.35 |

## CS(=O)(=O)COc1nnns1

| conformer | shape | relative energy (kJ/mol) |
| --- | --- | --- |
| 1 | C1-S2-C5-O6 70°; S2-C5-O6-C7 -97°; C5-O6-C7-N8 1° | 0.00 |
| 2 | C1-S2-C5-O6 -113°; S2-C5-O6-C7 76°; C5-O6-C7-N8 6° | 0.12 |
| 3 | C1-S2-C5-O6 -66°; S2-C5-O6-C7 -94°; C5-O6-C7-N8 -16° | 2.94 |
| 4 | C1-S2-C5-O6 -61°; S2-C5-O6-C7 -179°; C5-O6-C7-N8 -1° | 4.03 |
| 5 | C1-S2-C5-O6 -60°; S2-C5-O6-C7 -87°; C5-O6-C7-N8 175° | 12.28 |

## COC(=O)c1cc(C(N)=O)cc(C(=O)n2cnc3cnccc32)n1

| conformer | shape | relative energy (kJ/mol) |
| --- | --- | --- |
| 1 | C1-O2-C3-O4 0°; O2-C3-C5-C6 -180°; C6-C7-C8-N9 -162°; C7-C8-N9-H29 16°; C11-C12-C13-O14 -1° | 0.00 |
| 2 | C1-O2-C3-O4 1°; O2-C3-C5-C6 -175°; C6-C7-C8-N9 -20°; C7-C8-N9-H29 -174°; C11-C12-C13-O14 -14° | 0.44 |
| 3 | C1-O2-C3-O4 0°; O2-C3-C5-C6 5°; C6-C7-C8-N9 -164°; C7-C8-N9-H29 175°; C11-C12-C13-O14 -7° | 2.87 |
| 4 | C1-O2-C3-O4 0°; O2-C3-C5-C6 6°; C6-C7-C8-N9 -23°; C7-C8-N9-H29 -173°; C11-C12-C13-O14 -11° | 7.09 |